Distorted molecules: calculated positions (Å) and forces (meV/Å, ±9); atoms in the order of the SMILES, hydrogens last

C=C(C)[C@H]1CC[C@H](C#CC)C1=O

Energy above the relaxed shape: 11590 meV

C1: at (2.697, -0.796, -2.469); force (-250, -3483, 3873)
C2: at (1.469, -1.166, -1.628); force (8778, -3434, -3499)
C3: at (1.109, -2.745, -1.267); force (4325, 3333, -6342)
C4: at (0.808, -0.104, -1.058); force (-7142, -7128, 2089)
C5: at (-0.560, -0.125, -1.751); force (-3685, 633, 4808)
C6: at (-1.589, 0.763, -0.532); force (7412, 1562, -2398)
C7: at (-0.998, 0.232, 0.762); force (2184, -11763, -15470)
C8: at (-1.299, 0.882, 1.723); force (-1128, 1959, 3642)
C9: at (-1.464, 1.400, 2.699); force (-2435, 10300, 13378)
C10: at (-1.640, 2.648, 3.985); force (5564, -15324, 2577)
C11: at (0.488, -0.306, 0.446); force (-12083, 7120, -12850)
O12: at (1.190, -0.479, 1.211); force (13102, -4435, 14112)
H13: at (3.787, -1.518, -2.534); force (-3918, 1587, -274)
H14: at (3.040, 0.227, -2.365); force (-508, 250, -368)
H15: at (1.189, -2.877, -0.276); force (-419, -813, 3374)
H16: at (0.259, -2.799, -1.869); force (-1944, -1147, 125)
H17: at (1.965, -3.302, -1.891); force (-1878, 927, 1736)
H18: at (1.012, 0.752, -1.345); force (3416, 8222, -1546)
H19: at (-0.557, 0.262, -2.694); force (69, 1481, -2349)
H20: at (-1.181, -1.011, -1.770); force (641, -816, 20)
H21: at (-2.545, 0.661, -0.792); force (-3793, -608, -476)
H22: at (-1.233, 1.847, -0.637); force (-860, -1232, 91)
H23: at (-1.364, -0.879, 0.685); force (-258, 1222, 874)
H24: at (-1.879, 3.461, 3.702); force (-3327, 10303, -4165)
H25: at (-2.338, 2.078, 4.631); force (421, 1045, -155)
H26: at (-0.563, 2.614, 4.453); force (-2281, 236, -811)

Bond to hydrogen, length, relaxed length, force on H away from its neighbour:
C1–H13 1.309 1.082 -4124
C1–H14 1.084 1.081 40
C3–H15 1.003 1.092 3407
C3–H16 1.043 1.090 1572
C3–H17 1.197 1.086 -2680
C4–H18 0.926 1.096 8836
C5–H19 1.019 1.088 2736
C5–H20 1.082 1.092 300
C6–H21 0.996 1.087 3827
C6–H22 1.146 1.091 -1441
C7–H23 1.172 1.096 -1135
C10–H24 0.893 1.088 11585
C10–H25 1.109 1.089 -893
C10–H26 1.175 1.088 -2421

COS(=O)(=O)OCCF

Energy above the relaxed shape: 4192 meV

C1: at (-0.885, -1.083, -1.857); force (10783, -9809, 12627)
O2: at (0.611, -0.426, -1.571); force (-2895, -2352, -303)
S3: at (0.561, 1.057, -1.117); force (-12568, -1915, -8028)
O4: at (1.821, 1.390, -1.193); force (10757, 3904, 560)
O5: at (-0.466, 1.635, -2.052); force (2607, -501, 3587)
O6: at (-0.002, 1.060, 0.274); force (-2337, 647, -470)
C7: at (0.749, 0.355, 1.154); force (903, 3340, 6317)
C8: at (-0.194, -0.067, 2.318); force (-1287, -1403, -3962)
F9: at (-1.029, -1.218, 1.799); force (1528, 2085, 1111)
H10: at (-1.291, -0.695, -2.516); force (-6946, 7322, -10576)
H11: at (-1.206, -1.196, -0.795); force (-691, 698, -1297)
H12: at (-0.593, -2.223, -2.142); force (-440, 2878, 435)
H13: at (1.385, -0.368, 0.767); force (638, -1571, -784)
H14: at (1.454, 1.223, 1.649); force (-1169, -2314, -773)
H15: at (-0.891, 0.691, 2.641); force (-130, 237, -373)
H16: at (0.360, -0.389, 3.115); force (1247, -1248, 1930)

Bond to hydrogen, length, relaxed length, force on H away from its neighbour:
C1–H10 0.866 1.084 14588
C1–H11 1.115 1.087 -1107
C1–H12 1.211 1.083 -2918
C7–H13 1.038 1.088 1778
C7–H14 1.223 1.089 -2629
C8–H15 1.079 1.088 139
C8–H16 1.023 1.089 2573